Reaction thermochemistry, computed (isolated molecules, 298.15 K, ±0.8 kcal/mol)

reaction,reaction enthalpy (kcal/mol)
N#CCCCC(Cl)CN -> N#CCCCC=CN + Cl,11.2
N#CCCCC(Cl)CN + C -> C#N + CCCCC(Cl)CN,10.3
N#Cc1ccc(C(Cl)CCc2ccco2)cc1 + ClCl -> N#Cc1ccc(C(Cl)CCc2ccco2)cc1Cl + Cl,-27.6
N#Cc1ccc(C(Cl)CCc2ccco2)cc1 + O -> NC(=O)c1ccc(C(Cl)CCc2ccco2)cc1,-17.8